Calculated enthalpies of isomers of C7H8ClF3O (isolated molecules, 298.15 K, ±2 kJ/mol):

isomer: enthalpy above the lowest of these (kJ/mol)
FC(F)(F)O[C@@H]1C=CCC[C@H]1Cl: 0.0
FC(F)(F)O[C@@H]1CCC=C1CCl: 10.0
FC(F)(F)OC1=CCC[C@@H]1CCl: 19.3
C=C(CCl)CO/C=C/C(F)(F)F: 117.7